**Enthalpies of homolysis of Nc1nc([N+](=O)[O-])co1, computed (gas phase, 298.15 K, ±2 kJ/mol)**

bond	radicals formed	enthalpy of homolysis (kJ/mol)
C-N	Nc1n[c]co1 + O=[N+][O-]	313.6
N-H	[NH]c1nc([N+](=O)[O-])co1 + hydrogen atom ([H])	384.8
C-N	amino radical ([NH2]) + O=[N+]([O-])c1co[c]n1	494.2
C-H	Nc1nc([N+](=O)[O-])[c]o1 + hydrogen atom ([H])	520.1